Bond dissociation enthalpies, computed (isolated molecules, 298.15 K, ±2 kJ/mol):

**OC1CCCC1C(F)(F)F**

bond	radicals formed	bond dissociation enthalpy (kJ/mol)
C-O	[OH] + FC(F)(F)C1[CH]CCC1	391
C-C	OC1[CH]CCC1 + F[C](F)F	414
C-F	OC1CCCC1[C](F)F + [F]	536
O-H	[O]C1CCCC1C(F)(F)F + [H]	444
C-H	O[C]1CCCC1C(F)(F)F + [H]	391
C-H	OC1[CH]CCC1C(F)(F)F + [H]	414
C-H	OC1C[CH]CC1C(F)(F)F + [H]	406
C-H	OC1CC[CH]C1C(F)(F)F + [H]	408
C-H	OC1CCC[C]1C(F)(F)F + [H]	415

**OC1CCCC1C1CC1**

bond	radicals formed	bond dissociation enthalpy (kJ/mol)
C-O	[OH] + [CH]1CCCC1C1CC1	391
C-C	OC1[CH]CCC1 + [CH]1CC1	402
O-H	[O]C1CCCC1C1CC1 + [H]	436
C-H	O[C]1CCCC1C1CC1 + [H]	388
C-H	OC1[CH]CCC1C1CC1 + [H]	408
C-H	OC1C[CH]CC1C1CC1 + [H]	405
C-H	OC1CC[CH]C1C1CC1 + [H]	405
C-H	OC1CCC[C]1C1CC1 + [H]	395
C-H	OC1CCCC1[C]1CC1 + [H]	442
C-H	OC1CCCC1C1[CH]C1 + [H]	455

**OC1CCCC1Cc1ccccc1**

bond	radicals formed	bond dissociation enthalpy (kJ/mol)
C-O	[OH] + [CH]1CCCC1Cc1ccccc1	395
C-C	OC1[CH]CCC1 + [CH2]c1ccccc1	317
C-C	[CH2]C1CCCC1O + [c]1ccccc1	433
O-H	[O]C1CCCC1Cc1ccccc1 + [H]	440
C-H	O[C]1CCCC1Cc1ccccc1 + [H]	387
C-H	OC1[CH]CCC1Cc1ccccc1 + [H]	407
C-H	OC1C[CH]CC1Cc1ccccc1 + [H]	404
C-H	OC1CC[CH]C1Cc1ccccc1 + [H]	403
C-H	OC1CCC[C]1Cc1ccccc1 + [H]	400
C-H	OC1CCCC1[CH]c1ccccc1 + [H]	370
C-H	OC1CCCC1Cc1[c]cccc1 + [H]	471
C-H	OC1CCCC1Cc1c[c]ccc1 + [H]	470
C-H	OC1CCCC1Cc1cc[c]cc1 + [H]	472